**Deprotonation enthalpies (calculated, gas phase, 298.15 K, ±0.6 kcal/mol)**

CP(CB(O)O)c1nnc[nH]1:

{"ion_formed": "CP(CB(O)O)c1nnc[n-]1", "atom": "N", "deprotonation_enthalpy_kcal_per_mol": 324.9}
{"ion_formed": "CP(CB([O-])O)c1nnc[nH]1", "atom": "O", "deprotonation_enthalpy_kcal_per_mol": 349.8}

CP(CC#N)C(Br)(C=O)C(F)(C#N)c1nnno1:

{"ion_formed": "CP([CH-]C#N)C(Br)(C=O)C(F)(C#N)c1nnno1", "atom": "C", "deprotonation_enthalpy_kcal_per_mol": 329.0}